Conformers of O=[N+]([O-])[C@H]1N(B(O)O/C=N\O)C[C@@H](Sc2ccoc2)CN1C(F)F, calculated (isolated molecules, atoms numbered as in the SMILES, hydrogens last, machine-learned potential, ±0.1 kcal/mol)

| conformer | shape | relative energy (kcal/mol) |
| --- | --- | --- |
| 1 | O1-N2-C4-N5 -29°; C4-N5-B6-O7 173°; N5-B6-O7-H26 163°; N5-B6-O8-C9 156°; B6-O8-C9-N10 59°; hydrogen bond O7-H···O11 1.85 Å | 0.00 |
| 2 | O1-N2-C4-N5 34°; C4-N5-B6-O7 165°; N5-B6-O7-H26 -173°; N5-B6-O8-C9 176°; B6-O8-C9-N10 -75°; N2 on C4 axial; B6 on N5 equatorial; S14 on C13 equatorial; C22 on N21 equatorial; hydrogen bond O11-H···O1 2.11 Å | 0.28 |
| 3 | O1-N2-C4-N5 -148°; C4-N5-B6-O7 178°; N5-B6-O7-H26 6°; N5-B6-O8-C9 -153°; B6-O8-C9-N10 57°; N2 on C4 axial; B6 on N5 equatorial; S14 on C13 equatorial; C22 on N21 equatorial | 0.47 |
| 4 | O1-N2-C4-N5 -53°; C4-N5-B6-O7 179°; N5-B6-O7-H26 0°; N5-B6-O8-C9 -176°; B6-O8-C9-N10 -164°; N2 on C4 axial; B6 on N5 equatorial; S14 on C13 equatorial; C22 on N21 equatorial | 1.11 |
| 5 | O1-N2-C4-N5 19°; C4-N5-B6-O7 -13°; N5-B6-O7-H26 170°; N5-B6-O8-C9 164°; B6-O8-C9-N10 146°; N2 on C4 axial; B6 on N5 equatorial; S14 on C13 equatorial; C22 on N21 equatorial | 1.92 |